Geometry, calculated (gas phase, Å, at the energy minimum)

18
C5H8N2O3
H -0.443 -0.008 -1.661
O 0.968 -2.147 -0.117
C -0.104 -1.775 -0.535
O 0.958 3.950 0.307
C -0.453 -0.297 -0.606
H 1.559 0.422 -0.056
H -0.736 -3.721 -1.142
N 0.183 0.723 1.600
C 0.510 0.533 0.184
O 2.242 2.523 1.326
H -1.609 -2.384 -1.944
N 1.195 2.857 0.794
C 0.113 1.855 0.712
H 1.042 0.787 2.139
H -1.471 -0.147 -0.244
C -1.162 -2.731 -1.013
H -1.957 -2.774 -0.268
H -0.833 2.336 0.523
SMILES: CC(=O)C[C@@H]1N[C@H]1[N+](=O)[O-]

22
C10H9NO2
C -1.040 0.973 0.272
H -4.225 -2.265 -0.027
H 3.302 3.403 0.309
C 1.315 1.989 0.240
H -0.552 -2.214 -0.350
C -0.415 -1.164 -0.172
O -3.683 0.152 0.357
C -2.842 -0.683 0.134
H 4.076 0.106 -0.358
C -3.151 -2.136 -0.094
N -1.483 -0.323 0.077
C 0.330 0.962 0.146
H 1.034 3.013 0.451
H 2.419 -1.721 -0.533
C 0.727 -0.396 -0.137
C 2.619 1.642 0.055
O 3.654 2.531 0.117
H -1.748 1.754 0.477
C 3.020 0.293 -0.225
H -2.660 -2.753 0.657
C 2.106 -0.708 -0.320
H -2.803 -2.453 -1.075
SMILES: CC(=O)n1cc2ccc(O)cc2c1

48
C18H24N2O4
O -1.683 0.919 1.229
O -0.086 -1.426 -0.831
H 2.207 0.550 3.175
H -0.915 -2.064 -2.541
H -2.485 6.151 -1.238
C 0.882 -1.068 1.309
H 0.254 -1.806 3.241
H -1.627 2.925 0.035
H -1.113 -2.649 1.662
C 2.406 -2.355 -0.259
H 1.419 4.254 -2.667
C -2.404 -2.460 -0.058
H 1.679 -0.319 4.615
O -0.173 6.006 -2.051
C -0.789 5.097 -1.527
H -2.633 4.489 -0.818
N 2.435 -3.525 -0.954
N -2.047 5.271 -1.035
H -0.166 -0.134 2.951
C 1.605 -2.383 1.028
H -2.155 -1.240 1.714
C -0.188 3.734 -1.365
H 2.331 -2.563 1.824
H 2.889 -3.508 -1.850
C -1.121 -1.284 -1.809
C 1.037 1.229 -1.155
H -1.945 -3.382 -0.425
C 1.600 2.227 -1.947
H -1.025 -0.316 -2.305
H -2.911 -0.528 -0.845
H 1.551 -0.270 0.979
C -2.511 -1.475 -1.211
H 1.728 -4.217 -0.798
C -0.740 2.749 -0.557
H 2.698 -1.119 3.426
H 0.909 -3.223 1.035
C -0.825 0.516 0.466
H 2.519 2.023 -2.477
C -1.545 -1.854 1.055
O 3.054 -1.384 -0.601
H -3.387 -2.723 0.330
C 0.995 3.469 -2.057
H -3.186 -1.829 -1.989
C -0.421 -0.975 0.477
C -0.141 1.489 -0.449
H 1.530 0.272 -1.089
C 1.873 -0.418 3.548
C 0.623 -0.874 2.807
SMILES: CC[C@@H](CC(N)=O)[C@]1(C(=O)c2cccc(C(N)=O)c2)CCCCO1

13
C4H5NO3
H -1.307 -0.555 -0.995
O -1.833 -0.551 1.489
H 0.531 -0.114 -3.900
H 1.172 0.465 0.477
C -0.304 -0.178 -0.857
H 0.840 0.531 2.783
O -0.088 -0.286 -3.180
C 0.163 0.089 0.361
O 1.684 0.456 -2.022
C 0.553 0.040 -2.042
H -0.619 0.055 3.587
C -0.695 -0.130 1.561
N -0.096 0.179 2.740
SMILES: NC(=O)/C=C/C(=O)O